Enthalpies of isomers (calculated, isolated molecules, 298.15 K, ±0.01 eV)

C8H16N2O2

isomer: ΔH relative to the lowest isomer listed (eV)
CC(=O)NCN(C)/C=C/CCO: 0.000
CC(=O)NCN(C)/C=C\CCO: 0.060

C7H10O3S

C=C/C=C(/C(=O)CO)[S@](C)=O: 0.000
C=C/C=C(\C(=O)CO)[S@](C)=O: 0.000

C13H16N6O4

CN(C)[C@H]1CC[C@H]([N+](=O)[O-])O[C@@H]1/N=N/c1nccc2nocc12: 0.000
CN(C)[C@H]1CC[C@H]([N+](=O)[O-])O[C@H]1/N=N/c1nccc2nocc12: 0.084